Calculated enthalpies of isomers (isolated molecules, 298.15 K):

C12H11F3O (±0.3 kcal/mol):

isomer	enthalpy above the lowest of these (kcal/mol)
C=C[C@@H](O)/C=C/c1ccc(C(F)(F)F)cc1	0.0
C=C[C@@H](O)/C=C\c1ccc(C(F)(F)F)cc1	2.1

C5H12N4O3 (±0.5 kcal/mol):

isomer	enthalpy above the lowest of these (kcal/mol)
CN(C)CNC(=O)NC[N+](=O)[O-]	0.0
CN(C)[C@@H](N)C(=O)NC[N+](=O)[O-]	7.1
CN(C)CNC(=O)[C@@H](N)[N+](=O)[O-]	8.6

C10H19NS (±0.2 kcal/mol):

isomer	enthalpy above the lowest of these (kcal/mol)
CN(C)[C@@H]1CCC[C@H]2SCC[C@@H]12	0.0
CN(C)[C@@H]1CCC[C@@H]2SCC[C@H]21	0.1
CN(C)[C@@H]1CCC[C@@H]2SCC[C@@H]21	1.2
CN(C)[C@@H]1CCC[C@H]2SCC[C@H]12	4.2

C13H20O3 (±0.3 kcal/mol):

isomer	enthalpy above the lowest of these (kcal/mol)
O=C[C@@H]1CCO[C@@H]2C[C@@H]3OCC[C@@H]3CC[C@@H]12	0.0
O=C[C@@H]1CCO[C@@H]2C[C@H]3OCC[C@H]3CC[C@@H]12	0.6
O=C[C@@H]1CCO[C@H]2C[C@@H]3OCC[C@@H]3CC[C@@H]12	1.1
O=C[C@@H]1CCO[C@@H]2C[C@@H]3OCC[C@@H]3CC[C@H]12	4.1

C8H12O (±0.19 kcal/mol):

isomer	enthalpy above the lowest of these (kcal/mol)
CC#C/C=C(\C)COC	0.0
CC#C/C=C(/C)COC	0.3

C7H12N2O2 (±0.2 kcal/mol):

isomer	enthalpy above the lowest of these (kcal/mol)
O=CN[C@@H]1C[C@H](C=O)CCN1	0.0
O=CN[C@@H]1C[C@@H](C=O)CCN1	0.3